Distorted molecules: calculated positions (Å), relaxed positions (Å), forces (eV/Å, ±0.009) and work on the way back, half of force times distance (eV); atoms in the order of the SMILES, hydrogens last

CN(C)CC(=O)/C=C(\O)c1ccc(Cl)cc1:

atom x y z x0 y0 z0 Fx Fy Fz work
C1 1.80 -3.70 0.45 1.78 -3.81 0.45 -1.60 -3.79 1.30 0.22
N2 1.12 -2.58 -0.15 1.23 -2.60 -0.13 7.67 1.52 6.16 0.47
C3 0.46 -2.89 -1.20 0.39 -2.93 -1.27 -7.46 -3.32 -4.95 0.50
C4 2.34 -1.78 -0.45 2.29 -1.70 -0.53 -2.48 3.94 0.92 0.18
C5 1.86 -0.33 -0.73 1.81 -0.29 -0.84 -0.87 1.28 -1.05 0.11
O6 2.28 0.45 -1.62 2.47 0.39 -1.64 2.68 -0.68 -1.51 0.29
C7 0.75 0.18 -0.10 0.64 0.21 -0.16 0.23 5.99 -2.66 0.16
C8 0.23 1.60 -0.44 0.21 1.48 -0.40 -3.53 -12.85 8.33 0.97
O9 0.81 2.23 -1.21 0.84 2.30 -1.23 3.58 8.03 -7.04 0.41
C10 -1.00 2.00 0.26 -0.98 2.08 0.25 2.93 5.71 -1.61 0.27
C11 -1.97 1.25 0.91 -1.93 1.29 0.90 3.29 -2.48 -2.12 0.03
C12 -2.94 1.83 1.51 -3.03 1.87 1.51 -7.26 2.55 3.92 0.38
C13 -3.17 3.36 1.45 -3.18 3.26 1.46 -1.42 -7.97 1.95 0.42
Cl14 -4.47 3.99 2.26 -4.56 3.98 2.21 -1.38 0.76 0.80 0.04
C15 -2.34 3.99 0.74 -2.25 4.06 0.81 6.16 5.23 -1.74 0.40
C16 -1.03 3.45 0.25 -1.15 3.47 0.20 -5.51 -2.38 0.70 0.29
H17 2.30 -4.46 -0.24 2.42 -4.36 -0.25 0.22 1.52 0.18 0.09
H18 2.44 -3.52 1.37 2.38 -3.55 1.33 -0.71 0.26 -1.28 0.04
H19 0.99 -4.39 0.77 0.97 -4.46 0.77 0.25 0.34 0.44 -0.01
H20 -0.53 -3.57 -0.88 -0.44 -3.57 -0.94 2.50 1.27 -0.85 0.14
H21 -0.05 -2.03 -1.62 -0.03 -2.03 -1.70 -0.03 0.60 -0.43 0.02
H22 0.96 -3.40 -2.02 0.94 -3.47 -2.05 0.33 -0.31 -0.08 0.01
H23 2.88 -2.03 -1.29 2.85 -2.05 -1.40 1.23 -1.31 -1.93 0.10
H24 2.97 -1.70 0.42 2.99 -1.60 0.30 0.22 -0.26 0.25 -0.03
H25 0.32 -0.43 0.50 0.14 -0.44 0.53 -3.39 -3.13 4.19 0.38
H26 1.54 1.71 -1.67 1.62 1.78 -1.58 0.87 -1.36 0.38 0.00
H27 -1.91 0.18 0.81 -1.82 0.22 0.93 0.05 -0.35 0.29 0.01
H28 -3.79 1.14 2.06 -3.77 1.27 2.01 2.21 2.09 -1.43 0.19
H29 -2.39 5.10 0.88 -2.39 5.13 0.78 -0.02 -0.90 -0.92 0.03
H30 -0.54 4.13 -0.39 -0.42 4.07 -0.31 1.22 -0.01 -0.22 0.06

Sum of the work: 6.17 eV. Energy above the relaxed shape: 6.10 eV

C1C[C@@H](C2CC2)O1:

atom x y z x0 y0 z0 Fx Fy Fz work
C1 -1.76 1.16 -0.06 -1.76 1.16 -0.06 0.00 0.07 -0.03 0.00
C2 -0.46 1.47 -0.81 -0.46 1.47 -0.81 -0.14 0.07 -0.11 0.00
C3 -0.28 -0.05 -0.85 -0.28 -0.05 -0.85 0.07 1.13 -0.30 0.00
C4 0.98 -0.63 -0.27 0.98 -0.63 -0.27 -1.09 3.28 -2.36 0.00
C5 1.24 -0.51 1.20 1.24 -0.51 1.20 -0.36 3.72 2.07 0.00
C6 0.66 -1.62 0.62 0.89 -1.85 0.60 8.32 -8.67 -0.74 1.96
O7 -1.43 -0.24 0.02 -1.43 -0.24 0.02 0.04 0.00 0.02 0.00
H8 -1.88 1.61 0.93 -1.88 1.61 0.93 0.00 -0.01 0.01 0.00
H9 -2.67 1.32 -0.64 -2.67 1.32 -0.64 0.00 -0.01 0.01 0.00
H10 -0.56 1.98 -1.77 -0.56 1.98 -1.77 -0.03 0.02 0.01 0.00
H11 0.29 1.97 -0.21 0.29 1.97 -0.21 0.00 -0.02 -0.01 0.00
H12 -0.48 -0.49 -1.83 -0.48 -0.49 -1.83 0.05 -0.05 0.03 0.00
H13 1.83 -0.56 -0.93 1.83 -0.56 -0.93 -0.07 -0.62 0.05 0.00
H14 0.47 -0.04 1.80 0.47 -0.04 1.80 0.21 1.02 0.03 0.00
H15 2.25 -0.34 1.52 2.25 -0.34 1.52 -0.03 -0.61 0.11 0.00
H16 -0.10 -2.22 0.81 -0.10 -2.22 0.81 -4.11 -1.60 0.88 0.00
H17 1.67 -2.59 0.51 1.67 -2.59 0.51 -2.85 2.27 0.34 0.00

Sum of the work: 1.96 eV. Energy above the relaxed shape: 2.37 eV

CC#C[C@@H]1CC[C@H](c2cccs2)C1=O:

atom x y z x0 y0 z0 Fx Fy Fz work
C1 0.90 2.62 -2.62 0.93 2.67 -2.62 1.60 1.82 -0.27 0.07
C2 -0.08 1.66 -2.27 -0.06 1.68 -2.21 1.57 1.57 -0.41 0.02
C3 -0.82 0.83 -1.90 -0.87 0.85 -1.87 -3.24 -3.41 1.27 0.07
C4 -1.83 -0.18 -1.36 -1.78 -0.17 -1.36 4.82 2.41 2.17 0.13
C5 -2.52 0.42 -0.22 -2.57 0.34 -0.15 -3.29 -3.37 3.75 0.35
C6 -1.53 0.40 1.03 -1.54 0.33 0.99 -1.22 -4.15 -2.46 0.20
C7 -0.73 -0.96 0.81 -0.76 -0.98 0.77 -1.61 0.28 0.28 0.02
C8 0.68 -1.01 1.28 0.65 -1.00 1.24 -0.51 -0.23 -0.19 0.01
C9 1.23 -1.96 2.10 1.24 -1.92 2.06 3.48 4.37 -2.16 0.15
C10 2.65 -1.67 2.28 2.62 -1.67 2.29 -0.26 0.34 -0.29 0.00
C11 3.10 -0.54 1.60 3.06 -0.55 1.63 -3.55 -1.62 0.20 0.08
S12 1.76 0.21 0.71 1.79 0.19 0.73 1.19 -1.01 0.99 0.04
C13 -0.96 -1.28 -0.69 -0.91 -1.27 -0.73 0.55 -0.06 0.03 0.01
O14 -0.49 -2.22 -1.26 -0.45 -2.23 -1.30 -0.10 -0.17 -0.11 0.00
H15 1.62 2.86 -1.80 1.65 2.84 -1.82 -0.43 -0.64 -0.43 0.00
H16 1.46 2.34 -3.51 1.48 2.32 -3.50 0.14 -0.27 0.14 0.00
H17 0.50 3.60 -2.87 0.45 3.61 -2.87 -0.47 0.00 -0.01 0.01
H18 -2.35 -0.57 -2.11 -2.39 -0.59 -2.16 -2.46 -1.56 -2.99 0.14
H19 -3.03 1.33 -0.29 -3.00 1.33 -0.32 -0.28 1.36 -0.62 0.01
H20 -3.44 -0.37 0.06 -3.39 -0.35 0.07 2.09 1.78 -0.59 0.07
H21 -1.95 0.33 1.98 -2.00 0.38 1.97 -0.80 0.66 1.00 0.03
H22 -0.93 1.18 0.84 -0.87 1.18 0.88 2.45 2.95 0.13 0.08
H23 -1.28 -1.77 1.39 -1.28 -1.80 1.27 0.40 0.68 -0.66 0.03
H24 0.72 -2.71 2.52 0.70 -2.76 2.48 -1.86 -2.82 1.50 0.06
H25 3.30 -2.27 2.90 3.26 -2.28 2.90 -0.12 0.16 -0.14 0.00
H26 4.05 -0.15 1.67 4.04 -0.12 1.62 1.87 0.94 -0.12 0.01

Sum of the work: 1.58 eV. Energy above the relaxed shape: 1.61 eV